Torsional profiles of C=C/C=N/C#N, calculated (gas phase, the rest relaxed at each angle, atoms numbered as in the SMILES, hydrogens last, machine-learned potential, ±0.1 kcal/mol):

C1-C2-C3-N4 angle (degrees): energy (kcal/mol)
- 0: 2.5
- 60: 5.7
- 120: 6.2
- 180: 0.0
- 240: 6.2
- 300: 5.7